**Heats of reaction (computed, gas phase, 298.15 K, machine-learned potential, ±0.7 kcal/mol)**

reaction: type | heat of reaction (kcal/mol) | ΔG (kcal/mol)
NC(=O)n1cncn1 + nitric acid (O[N+](=O)[O-]) -> NC(=O)n1cnc([N+](=O)[O-])n1 + water (O): nitration of the aromatic ring with nitric acid | -20.6 | -19.3
C=Cc1ccnc2c(O)onc12 + hydrogen bromide (Br) -> CC(Br)c1ccnc2c(O)onc12: addition of hydrogen bromide to the C=C bond | -13.8 | -3.2
FC(F)C1C=CCCC1S + chlorine (ClCl) -> FC(F)(Cl)C1C=CCCC1S + hydrogen chloride (Cl): chlorination of a saturated carbon | -28.0 | -26.9